# Torsional profiles, calculated (gas phase, the rest relaxed at each angle, atoms numbered as in the SMILES, hydrogens last, ±0.4 kJ/mol)

## FCCP

| F1-C2-C3-P4 angle (degrees) | relative energy (kJ/mol) |
| --- | --- |
| -120 | 14.1 |
| -60 | 0.0 |
| 0 | 17.1 |
| 60 | 0.0 |
| 120 | 14.1 |
| 180 | 0.5 |

## O=[N+]([O-])c1ccnc(O)c1

| O1-N2-C4-C5 angle (degrees) | relative energy (kJ/mol) |
| --- | --- |
| -120 | 12.5 |
| -60 | 12.6 |
| 0 | 0.0 |
| 60 | 12.6 |
| 120 | 12.5 |
| 180 | 0.0 |